**Calculated electron affinities of radicals (gas phase, 298.15 K, from a machine-learned potential, ±0.5 kcal/mol)**

radical: anion | electron affinity (kcal/mol)
FC(F)(F)c1cnccc1[S]: FC(F)(F)c1cnccc1[S-] | 75.4